Computed enthalpies of homolysis of C[Si](C)(C)C1=CCC1 (gas phase, 298.15 K, ±0.02 eV)

bond  radicals formed               enthalpy of homolysis (eV)
C-H   C[Si](C)(C)C1=C[CH]C1 + [H]   3.819
C-Si  [CH3] + C[Si](C)C1=CCC1       3.903
C-H   C[Si](C)(C)C1=CC[CH]1 + [H]   3.929
C-H   [CH2][Si](C)(C)C1=CCC1 + [H]  4.397
C-Si  C[Si](C)C + [C]1=CCC1         4.454
C-H   C[Si](C)(C)C1=[C]CC1 + [H]    4.751